Bond dissociation enthalpy by substituent (computed, isolated molecules, 298.15 K, machine-learned potential, ±0.02 eV)

| substituent | molecule | product | bond dissociation enthalpy (eV) |
| --- | --- | --- | --- |
| H | CC(O)(O)C#N | C[C](O)C#N + [OH] | 3.781 |
| acetamido | CC(=O)NCC(O)(O)C#N | CC(=O)NC[C](O)C#N + [OH] | 3.804 |
| dimethylphosphino | CP(C)CC(O)(O)C#N | CP(C)C[C](O)C#N + [OH] | 3.813 |
| hydroxymethyl | N#CC(O)(O)CCO | N#C[C](O)CCO + [OH] | 3.825 |
| 4-(trifluoromethyl)phenyl | N#CC(O)(O)Cc1ccc(C(F)(F)F)cc1 | N#C[C](O)Cc1ccc(C(F)(F)F)cc1 + [OH] | 3.855 |
| 4-aminophenyl | N#CC(O)(O)Cc1ccc(N)cc1 | N#C[C](O)Cc1ccc(N)cc1 + [OH] | 3.872 |